Computed enthalpies of homolysis (isolated molecules, 298.15 K, some bonds left out, machine-learned potential, ±1.9 kJ/mol)

**NNC1CC(CO)CCCC1Br**

| bond | radicals formed | enthalpy of homolysis (kJ/mol) |
| --- | --- | --- |
| O-H | NNC1CC(C[O])CCCC1Br + hydrogen atom, [H] | 445.2 |
| C-H | NNC1CC(CO)CCC[C]1Br + hydrogen atom, [H] | 409.9 |
| C-H | NNC1CC([CH]O)CCCC1Br + hydrogen atom, [H] | 409.4 |
| C-H | NNC1CC(CO)C[CH]CC1Br + hydrogen atom, [H] | 407.2 |
| C-H | NNC1CC(CO)[CH]CCC1Br + hydrogen atom, [H] | 403.0 |
| C-H | NNC1[CH]C(CO)CCCC1Br + hydrogen atom, [H] | 402.2 |
| C-H | NNC1C[C](CO)CCCC1Br + hydrogen atom, [H] | 401.5 |
| C-O | [CH2]C1CCCC(Br)C(NN)C1 + hydroxyl radical, [OH] | 401.4 |
| C-H | NNC1CC(CO)CC[CH]C1Br + hydrogen atom, [H] | 399.3 |
| C-C | NNC1C[CH]CCCC1Br + [CH2]O | 353.6 |
| N-H | N[N]C1CC(CO)CCCC1Br + hydrogen atom, [H] | 345.5 |
| N-H | [NH]NC1CC(CO)CCCC1Br + hydrogen atom, [H] | 339.5 |
| C-Br | NNC1[CH]CCCC(CO)C1 + bromine atom, [Br] | 304.1 |
| N-N | amino radical, [NH2] + [NH]C1CC(CO)CCCC1Br | 283.6 |
| C-N | [NH]N + OCC1C[CH]C(Br)CCC1 | 270.6 |

**CC(=O)CSCN**

| bond | radicals formed | enthalpy of homolysis (kJ/mol) |
| --- | --- | --- |
| N-H | CC(=O)CSC[NH] + hydrogen atom, [H] | 426.5 |
| C-H | [CH2]C(=O)CSCN + hydrogen atom, [H] | 403.0 |
| C-H | CC(=O)CS[CH]N + hydrogen atom, [H] | 378.3 |
| C-C | methyl radical, [CH3] + NCSC[C]=O | 359.5 |
| C-H | CC(=O)[CH]SCN + hydrogen atom, [H] | 357.5 |
| C-N | [CH2]SCC(C)=O + amino radical, [NH2] | 339.2 |
| C-C | acetyl radical, C[C]=O + [CH2]SCN | 320.6 |
| C-S | CC(=O)C[S] + [CH2]N | 293.9 |
| C-S | [CH2]C(C)=O + NC[S] | 288.9 |

**Cc1cnn[nH]1**

| bond | radicals formed | enthalpy of homolysis (kJ/mol) |
| --- | --- | --- |
| C-H | Cc1[c]nn[nH]1 + hydrogen atom, [H] | 500.8 |
| C-C | methyl radical, [CH3] + [c]1cnn[nH]1 | 473.1 |
| C-H | [CH2]c1cnn[nH]1 + hydrogen atom, [H] | 378.8 |

**CS(=O)CC(Br)C1CC1**

| bond | radicals formed | enthalpy of homolysis (kJ/mol) |
| --- | --- | --- |
| C-H | CS(=O)CC(Br)C1[CH]C1 + hydrogen atom, [H] | 457.3 |
| C-H | CS(=O)CC(Br)[C]1CC1 + hydrogen atom, [H] | 440.1 |
| C-H | [CH2]S(=O)CC(Br)C1CC1 + hydrogen atom, [H] | 426.5 |
| C-C | CS(=O)C[CH]Br + [CH]1CC1 | 411.3 |
| C-H | CS(=O)[CH]C(Br)C1CC1 + hydrogen atom, [H] | 405.1 |
| C-H | CS(=O)C[C](Br)C1CC1 + hydrogen atom, [H] | 396.4 |
| C-C | [CH2]S(C)=O + Br[CH]C1CC1 | 366.4 |
| C-Br | CS(=O)C[CH]C1CC1 + bromine atom, [Br] | 282.6 |
| C-S | methyl radical, [CH3] + O=[S]CC(Br)C1CC1 | 229.5 |
| C-S | C[S]=O + [CH2]C(Br)C1CC1 | 219.6 |